Computed enthalpies of isomers (isolated molecules, 298.15 K)

C9H14O3S (±0.2 kcal/mol):

{"isomer": "C=C[C@H]1CCC(=O)[C@H](S(C)(=O)=O)C1", "enthalpy_above_the_lowest_of_these_kcal_per_mol": 0.0}
{"isomer": "C=C[C@H]1CCC(=O)[C@@H](S(C)(=O)=O)C1", "enthalpy_above_the_lowest_of_these_kcal_per_mol": 2.3}

C8H9ClOS (±0.5 kcal/mol):

{"isomer": "O[C@H](S)Cc1ccc(Cl)cc1", "enthalpy_above_the_lowest_of_these_kcal_per_mol": 0.0}
{"isomer": "CC(=O)[C@H](Cl)Cc1cccs1", "enthalpy_above_the_lowest_of_these_kcal_per_mol": 4.2}
{"isomer": "O=CC[C@H](Cl)Cc1cccs1", "enthalpy_above_the_lowest_of_these_kcal_per_mol": 8.6}
{"isomer": "CSCOc1cccc(Cl)c1", "enthalpy_above_the_lowest_of_these_kcal_per_mol": 11.8}
{"isomer": "O/C(=C\\CCl)Cc1cccs1", "enthalpy_above_the_lowest_of_these_kcal_per_mol": 14.9}
{"isomer": "C[S@](=O)Cc1ccc(Cl)cc1", "enthalpy_above_the_lowest_of_these_kcal_per_mol": 14.9}
{"isomer": "C[S@](=O)[C@@H](Cl)c1ccccc1", "enthalpy_above_the_lowest_of_these_kcal_per_mol": 17.2}
{"isomer": "C[S@](=O)c1ccc(CCl)cc1", "enthalpy_above_the_lowest_of_these_kcal_per_mol": 17.8}

C12H10N2OS (±0.7 kcal/mol):

{"isomer": "C=Cc1ncc(NC(=O)c2ccccc2)s1", "enthalpy_above_the_lowest_of_these_kcal_per_mol": 0.0}
{"isomer": "CC(=O)c1cnc(Sc2ccccc2)nc1", "enthalpy_above_the_lowest_of_these_kcal_per_mol": 0.3}
{"isomer": "O=Cc1nc(S)cc(Cc2ccccc2)n1", "enthalpy_above_the_lowest_of_these_kcal_per_mol": 0.4}
{"isomer": "N#CCCSC(=O)Cc1ccc(C#N)cc1", "enthalpy_above_the_lowest_of_these_kcal_per_mol": 0.6}
{"isomer": "O=C1N[C@H](c2ccncc2)[C@@H]1c1cccs1", "enthalpy_above_the_lowest_of_these_kcal_per_mol": 8.2}
{"isomer": "N#CCCC(=S)OCc1ccc(C#N)cc1", "enthalpy_above_the_lowest_of_these_kcal_per_mol": 13.8}
{"isomer": "C[S@](=O)c1ccc(-c2ccc(C#N)cc2)[nH]1", "enthalpy_above_the_lowest_of_these_kcal_per_mol": 17.4}
{"isomer": "OCCc1cccc(C#Cc2nncs2)c1", "enthalpy_above_the_lowest_of_these_kcal_per_mol": 51.1}
{"isomer": "C#Cc1cc([C@H](C)c2cnon2)ccc1S", "enthalpy_above_the_lowest_of_these_kcal_per_mol": 82.0}